Deprotonation enthalpies (calculated, isolated molecules, 298.15 K, machine-learned potential, ±0.02 eV)

NC(=O)C1CCC(=O)C(C(N)=O)C1:

{"ion_formed": "NC(=O)[C-]1CC(C(N)=O)CCC1=O", "atom": "C", "deprotonation_enthalpy_ev": 14.379}
{"ion_formed": "[NH-]C(=O)C1CC(C(N)=O)CCC1=O", "atom": "N", "deprotonation_enthalpy_ev": 14.810}
{"ion_formed": "NC(=O)C1C[CH-]C(=O)C(C(N)=O)C1", "atom": "C", "deprotonation_enthalpy_ev": 15.024}
{"ion_formed": "[NH-]C(=O)C1CCC(=O)C(C(N)=O)C1", "atom": "N", "deprotonation_enthalpy_ev": 15.270}
{"ion_formed": "NC(=O)[C-]1CCC(=O)C(C(N)=O)C1", "atom": "C", "deprotonation_enthalpy_ev": 15.719}

NC(=O)C1CCC(=O)C(C2CC2)C1:

{"ion_formed": "[NH-]C(=O)C1CCC(=O)C(C2CC2)C1", "atom": "N", "deprotonation_enthalpy_ev": 15.311}
{"ion_formed": "NC(=O)C1CCC(=O)[C-](C2CC2)C1", "atom": "C", "deprotonation_enthalpy_ev": 15.361}
{"ion_formed": "NC(=O)C1C[CH-]C(=O)C(C2CC2)C1", "atom": "C", "deprotonation_enthalpy_ev": 15.552}
{"ion_formed": "NC(=O)[C-]1CCC(=O)C(C2CC2)C1", "atom": "C", "deprotonation_enthalpy_ev": 15.849}

NC(=O)C1CCC(=O)C(C=O)C1:

{"ion_formed": "NC(=O)C1CCC(=O)[C-](C=O)C1", "atom": "C", "deprotonation_enthalpy_ev": 14.235}
{"ion_formed": "[NH-]C(=O)C1CCC(=O)C(C=O)C1", "atom": "N", "deprotonation_enthalpy_ev": 15.045}
{"ion_formed": "NC(=O)C1C[CH-]C(=O)C(C=O)C1", "atom": "C", "deprotonation_enthalpy_ev": 15.255}
{"ion_formed": "NC(=O)[C-]1CCC(=O)C(C=O)C1", "atom": "C", "deprotonation_enthalpy_ev": 15.596}